A molecule relaxed and distorted, calculated positions (Å). Atoms in the order of the SMILES, hydrogens last

CC(=O)C[C@H]1N[C@@H]1S

1418 meV higher:
Positions:
C1 0.540 -2.714 0.012
C2 0.097 -1.346 0.537
O3 -0.455 -0.984 1.476
C4 0.616 -0.256 -0.500
C5 0.392 1.204 -0.061
N6 0.223 2.390 -0.818
C7 -0.901 1.837 -0.046
S8 -1.505 2.936 1.119
H9 0.166 -2.909 -1.028
H10 1.635 -2.850 0.238
H11 -0.002 -3.427 0.769
H12 1.613 -0.372 -0.847
H13 -0.079 -0.374 -1.505
H14 0.965 1.354 0.910
H15 0.209 2.057 -1.792
H16 -1.714 1.309 -0.674
H17 -1.924 2.031 1.990

Relaxed:
Positions:
C1 0.490 -2.711 0.068
C2 0.142 -1.298 0.455
O3 -0.447 -1.036 1.479
C4 0.574 -0.208 -0.511
C5 0.395 1.163 0.066
N6 0.288 2.334 -0.815
C7 -0.895 1.856 -0.089
S8 -1.497 2.985 1.152
H9 0.212 -2.908 -0.967
H10 1.570 -2.846 0.143
H11 -0.008 -3.410 0.732
H12 1.613 -0.386 -0.803
H13 -0.022 -0.322 -1.422
H14 0.946 1.367 0.974
H15 0.223 2.039 -1.785
H16 -1.661 1.354 -0.666
H17 -1.923 2.029 1.986